Geometry, computed (isolated molecules, Å, at the energy minimum):

19
C7H7FN2O2
C 0.598 1.474 -0.563
C -0.170 0.589 0.185
C -0.043 2.497 -1.250
H 1.675 1.381 -0.606
C 0.479 -0.562 0.899
H 0.532 3.200 -1.837
C -1.546 0.774 0.216
N 1.358 -2.856 0.639
H -0.353 -2.138 -0.322
H 1.202 -1.475 -0.909
O 0.849 -3.963 0.619
H -3.156 2.004 -0.497
N -1.364 2.686 -1.233
C -2.088 1.833 -0.505
O 2.433 -2.573 1.143
F -0.300 -0.964 1.970
H -2.181 0.121 0.796
H 1.456 -0.283 1.289
C 0.616 -1.745 -0.034

Structure: O=[N+]([O-])C[C@H](F)c1ccncc1

30
C11H13N3O3
C 0.266 0.826 -0.127
C 0.621 0.083 -2.467
C 0.213 -0.548 0.242
H -1.084 -3.664 -1.842
C 0.310 -3.024 -0.324
H 0.142 3.981 -0.151
H 0.524 3.140 -2.519
C -1.002 -3.679 -0.754
H 0.288 1.780 2.644
O 0.822 -0.359 2.449
N 0.175 3.864 2.125
C 0.572 -1.211 -2.040
H -0.985 -4.726 -0.435
H 0.461 -3.186 0.742
H 0.704 -2.019 -2.747
H 1.127 -3.531 -0.843
C 0.454 1.127 -1.525
H -0.308 4.249 2.924
N 0.049 -0.876 1.656
N 0.211 3.010 -0.414
H 0.784 0.311 -3.512
H 1.165 3.933 2.323
O -2.145 -3.021 -0.256
C 0.114 2.042 0.538
C -0.200 2.455 1.944
H -1.275 2.377 2.118
H -1.922 -2.633 0.596
C 0.418 2.506 -1.658
C 0.355 -1.561 -0.670
O -0.851 -1.647 1.985

Structure: NCc1[nH]cc2ccc(CCO)c([N+](=O)[O-])c12

33
C12H12N4O4S
C 3.517 -2.545 -0.619
H 3.946 -2.251 -1.573
C -0.953 -0.496 -1.078
O 0.801 1.949 1.894
O -3.510 3.665 0.371
C 3.548 -1.633 1.677
C -0.671 1.493 0.192
C -2.858 0.948 -0.643
C -0.106 0.349 -0.357
H 5.559 -1.634 1.377
C -2.516 3.073 0.718
H 3.705 -0.444 -0.116
N 1.277 0.144 -0.261
S 4.716 -3.485 0.402
H -4.804 1.912 -0.154
H 2.656 -3.188 -0.801
C -4.301 1.186 -0.778
H 3.609 -0.730 2.284
N 4.841 -2.302 1.635
N -4.948 0.516 -1.654
O -6.302 0.838 -1.608
H -0.536 -1.373 -1.552
H -1.920 3.436 1.568
H -2.949 -0.877 -1.744
C 1.690 -0.999 0.115
C -2.020 1.825 0.067
C -2.299 -0.207 -1.203
H 2.827 -2.318 2.126
O 0.319 3.543 0.494
N 0.223 2.400 0.918
H 0.993 -1.796 0.403
C 3.141 -1.312 0.223
H -6.670 0.313 -2.323

Structure: O=Cc1c(/C=N/O)ccc(/N=C/[C@H]2CNSC2)c1[N+](=O)[O-]

33
C12H12N4O4S
H -0.926 -3.173 -3.053
C 2.283 2.619 1.300
H 0.733 1.552 0.239
C -0.433 -0.489 1.088
N -2.854 -2.500 -2.824
H -4.002 -3.046 -4.179
C -2.071 -1.017 -0.610
O 2.473 -0.617 1.142
H 2.636 2.558 2.329
C -0.064 3.378 1.060
N 0.631 4.354 0.234
C -1.706 -0.330 0.529
C -1.631 -2.601 -2.465
H 2.951 2.042 0.669
S 2.243 4.388 0.816
O 2.033 -2.729 1.403
C 1.078 -3.054 -1.266
C 0.067 -2.129 -0.673
O 0.799 -4.014 -1.943
H 0.637 4.041 -0.730
C 0.438 1.270 2.325
O -3.061 -3.167 -4.028
C -1.204 -1.928 -1.232
H -3.045 -0.861 -1.047
N 1.744 -1.596 1.052
N -0.114 0.125 2.307
C 0.419 -1.389 0.462
H -0.213 3.816 2.048
H 0.635 1.691 3.311
H -2.401 0.342 1.013
C 0.832 2.123 1.162
H -1.036 3.143 0.625
H 2.130 -2.803 -1.065

Structure: O=Cc1c(/C=N/O)ccc(/N=C\[C@H]2CNSC2)c1[N+](=O)[O-]